**Reaction enthalpies from bond strengths, computed (gas phase, 298.15 K, bond dissociation enthalpies in kJ/mol, machine-learned potential, ±3 kJ/mol)**

Nc1ccc(COC=CC2CO2)cc1 + ClCl (chlorine) -> Nc1ccc(COC=CC2OC2Cl)cc1 + Cl (hydrogen chloride): ΔH -133 kJ/mol
  broken: C-H in Nc1ccc(COC=CC2CO2)cc1 431, Cl-Cl in ClCl (chlorine) 242
  formed: C-Cl in Nc1ccc(COC=CC2OC2Cl)cc1 375, H-Cl in Cl (hydrogen chloride) 431